Isomers (computed, isolated molecules, 298.15 K):

C6H6N2O (±1.7 kJ/mol):

isomer,enthalpy above the lowest of these (kJ/mol)
CC#CC[C@@H](C#N)N=O,366
C#CCNC(=O)NC#C,256
C#CCOc1ccn[nH]1,237
C#C/C=C/C=N/C(N)=O,129
CCc1cc(C#N)no1,114
c1cnc([C@@H]2CO2)nc1,90
CCc1nc(C#N)co1,6
c1cnc2c(n1)CCO2,0

C12H14O (±1 kJ/mol):

isomer,enthalpy above the lowest of these (kJ/mol)
C=C(/C=C\C1CCC1)c1ccco1,4
C=C(/C=C/C1CCC1)c1ccco1,0

C10H11N3S (±3 kJ/mol):

isomer,enthalpy above the lowest of these (kJ/mol)
c1ccc(CCCc2nnns2)cc1,109
CSc1ncc(NN)c2ccccc12,71
CN(c1ccccc1)c1ncsc1N,42
CCn1ncnc1Sc1ccccc1,30
CSc1cc(-c2ccc(N)cc2)[nH]n1,22
c1cncc(CCCc2ncsn2)c1,0

C11H20O (±0.9 kJ/mol):

isomer,enthalpy above the lowest of these (kJ/mol)
C=C[C@@H](O)C[C@@H](C=C)C(C)(C)C,3
C=C[C@@H](O)C[C@H](C=C)C(C)(C)C,0

C8H7NO (±0.8 kJ/mol):

isomer,enthalpy above the lowest of these (kJ/mol)
C#C[C@@H](/C=C\C#N)OC=C,2
C#C[C@@H](/C=C/C#N)OC=C,0

C9H15F (±0.8 kJ/mol):

isomer,enthalpy above the lowest of these (kJ/mol)
C=C(C)[C@H]1CC[C@H](F)CC1,0
C=C(C)[C@H]1CC[C@@H](F)CC1,0

C8H16N2O2 (±2 kJ/mol):

isomer,enthalpy above the lowest of these (kJ/mol)
CC(=O)O[C@@H]1CCN(N(C)C)C1,163
CC[C@@H]1CN(NC(C)=O)CCO1,126
CC(C)[C@@H]1CN(C(N)=O)CCO1,0

C14H25ClNOPS (±1.2 kJ/mol):

isomer,enthalpy above the lowest of these (kJ/mol)
CS[C@@]12CCCC[C@@]1(/C=N\O)[C@H](P(C)C)CC[C@H]2Cl,44
CS[C@@]12CCCC[C@]1(/C=N/O)[C@H](P(C)C)CC[C@@H]2Cl,19
CS[C@@]12CCCC[C@@]1(/C=N/O)[C@H](P(C)C)CC[C@@H]2Cl,6
CS[C@@]12CCCC[C@]1(/C=N/O)[C@@H](P(C)C)CC[C@@H]2Cl,0